Geometry, computed (gas phase, Å, at the energy minimum):

23
C7H11NO4
H -2.286 -1.575 -1.101
H 0.706 2.475 2.614
H 1.863 -1.494 -2.243
H -0.582 0.483 2.037
N 1.164 -1.161 -1.598
C -0.754 -0.101 -0.767
O 2.149 -1.917 0.338
C 0.329 0.115 1.549
C 1.244 -1.365 -0.231
C 0.030 -0.491 -2.004
C -0.023 -0.790 0.388
O 1.081 1.188 1.034
H -0.602 -1.637 0.767
H 2.104 2.841 1.578
H -0.684 0.984 -0.673
C -2.218 -0.494 -0.927
C 1.543 2.044 2.056
H 2.194 1.508 2.751
H 0.916 -0.448 2.283
O -0.280 -0.286 -3.155
O -2.850 0.230 -1.954
H -2.755 -0.273 -0.006
H -2.289 0.162 -2.735

Structure: COC[C@@H]1C(=O)NC(=O)[C@H]1CO

15
C4H8O2S
H -0.232 0.083 -3.021
H 0.824 -0.329 -1.662
C -0.198 -0.361 -2.030
H -0.069 -1.054 2.133
H -0.556 -1.387 -2.093
S -1.289 0.625 -0.991
O 0.463 0.834 1.634
O 2.086 0.877 0.052
C -1.293 -0.381 0.503
C 0.039 -0.471 1.220
H -2.033 0.075 1.159
H -1.633 -1.390 0.262
H 0.807 -0.919 0.595
C 1.456 1.393 0.934
H 1.626 2.406 1.305

Structure: CSCCOC=O

26
C7H14N2O2S
C -1.675 0.572 -2.210
H -0.781 2.881 -0.953
H 1.761 0.365 -2.003
H 1.306 -2.888 4.636
H 2.420 -2.207 3.419
C 0.422 -1.152 2.094
H -1.117 -0.001 2.775
S -2.169 1.608 1.011
H 0.606 -0.897 -2.469
H 0.759 0.569 -3.443
N -0.561 -0.212 1.963
H -2.471 1.037 -1.634
H -1.848 -0.504 -2.247
C 0.773 0.180 -2.426
H -1.703 0.961 -3.228
H 0.951 2.557 -1.126
O 1.181 -1.522 1.222
H 1.272 -3.475 2.951
O 0.430 -1.618 3.346
C -0.917 0.530 0.828
C -0.309 0.867 -1.600
C -0.035 2.366 -1.551
C 1.430 -2.615 3.595
H 0.525 -0.436 -0.129
H -0.058 2.767 -2.564
N -0.195 0.269 -0.257

Structure: COC(=O)NC(=S)NC(C)(C)C

17
C7H6BrNO2
H 2.552 0.366 2.577
H -1.445 0.881 1.255
C 2.683 0.994 1.700
N -2.572 0.065 -0.268
H 3.455 0.542 1.080
O 0.946 -0.204 0.672
O 0.846 2.053 0.555
H -1.482 -1.951 -2.728
C 1.405 1.063 0.925
C -2.553 -0.701 -1.340
C -1.418 0.248 0.380
C -0.233 -0.335 -0.043
C -0.228 -1.139 -1.170
C -1.423 -1.334 -1.845
Br -4.203 -0.944 -2.236
H 2.979 1.996 1.988
H 0.691 -1.600 -1.502

Structure: CC(=O)Oc1ccc(Br)nc1

20
C6H10O4
C 0.377 1.254 -0.396
O -1.850 1.959 -1.014
H -1.050 0.827 1.192
H -1.791 1.263 -1.674
O -0.111 -3.214 1.123
H -0.120 2.890 -1.679
C 0.644 -0.946 -0.931
H -0.566 3.130 0.018
H 0.640 0.558 1.654
H 0.359 -1.710 -1.649
H 1.713 -1.035 -0.706
C 0.398 -1.983 1.334
C -0.083 0.471 0.847
O 1.239 -1.764 2.166
H 0.335 -3.803 1.745
C -0.526 2.400 -0.790
O 0.358 0.321 -1.482
C -0.172 -0.981 0.371
H -1.196 -1.261 0.133
H 1.400 1.623 -0.263

Structure: O=C(O)[C@@H]1CO[C@@H](CO)C1

27
C9H16O2
H 1.721 0.861 2.388
C 0.766 -0.903 0.459
H 1.492 -1.214 1.210
H 1.153 -1.262 -0.498
C -0.971 0.534 -1.504
H -1.461 1.273 -2.139
H -0.392 -2.545 1.188
C 1.973 1.115 -0.277
O 3.110 0.641 0.284
C 0.733 0.642 0.459
H 3.833 0.983 -0.256
H -0.043 0.756 2.466
H -2.770 -0.204 -0.616
H -1.325 1.221 0.496
H -0.114 0.171 -2.076
H -0.289 2.279 -0.435
H -0.719 -2.351 -1.278
C -1.376 -1.837 -0.570
C -1.961 -0.599 -1.239
C -0.582 -1.583 0.710
H 0.724 2.249 1.924
C 0.796 1.161 1.900
H -2.421 -0.903 -2.182
O 2.000 1.818 -1.255
C -0.504 1.232 -0.226
H -1.181 -1.006 1.420
H -2.192 -2.530 -0.352

Structure: CC1(C(=O)O)CCCCCC1